Conformers, computed (gas phase, atoms numbered as in the SMILES, hydrogens last, from a machine-learned potential, ±0.4 kJ/mol):

N#Cc1ccc(C(=N)Cc2ccncc2)cc1:

| conformer | shape | energy above the lowest (kJ/mol) |
| --- | --- | --- |
| 1 | C5-C6-C7-N8 -1°; C6-C7-C9-C10 180°; C7-C9-C10-C11 -89° | 0.0 |
| 2 | C5-C6-C7-N8 -178°; C6-C7-C9-C10 -179°; C7-C9-C10-C11 -83° | 0.1 |
| 3 | C5-C6-C7-N8 0°; C6-C7-C9-C10 -70°; C7-C9-C10-C11 -36° | 2.6 |
| 4 | C5-C6-C7-N8 6°; C6-C7-C9-C10 -72°; C7-C9-C10-C11 -34° | 2.7 |
| 5 | C5-C6-C7-N8 135°; C6-C7-C9-C10 -70°; C7-C9-C10-C11 -70° | 6.7 |

N#Cc1ccc(CC(=N)Br)cc1:

| conformer | shape | energy above the lowest (kJ/mol) |
| --- | --- | --- |
| 1 | C5-C6-C7-C8 -108°; C6-C7-C8-N9 -108° | 0.0 |
| 2 | C5-C6-C7-C8 -105°; C6-C7-C8-N9 -115° | 18.3 |
| 3 | C5-C6-C7-C8 -104°; C6-C7-C8-N9 64° | 25.0 |